Isomers (calculated, gas phase, 298.15 K):

C11H12O (±0.2 kcal/mol)

isomer	relative enthalpy (kcal/mol)
C/C=C/c1cccc(C(C)=O)c1	0.0
C/C=C\c1cccc(C(C)=O)c1	1.9

C11H19NO (±0.2 kcal/mol)

isomer	relative enthalpy (kcal/mol)
C1C[C@]23COCC[C@H]2CC[C@@H]3CN1	0.0
C1C[C@]23COCC[C@H]2CC[C@H]3CN1	0.5
C1C[C@]23COCC[C@@H]2CC[C@@H]3CN1	3.5
C1C[C@]23COCC[C@@H]2CC[C@H]3CN1	22.1

C9H14OS (±0.5 kcal/mol)

isomer	relative enthalpy (kcal/mol)
CC(=O)C[C@H]1C=CCC[C@H]1S	0.0
CS[C@H]1C=CCC[C@@H]1C(C)=O	2.9
COC[C@@H]1C=C[C@@H](SC)C=C1	27.9
CC[C@@H]1C=C[C@@H]([S@](C)=O)C=C1	28.1
CS[C@H]1CCC=C[C@@H]1[C@@H]1CO1	32.4

C10H15F3O (±0.2 kcal/mol)

isomer	relative enthalpy (kcal/mol)
FC(F)(F)O[C@H]1CCC[C@H]2CCC[C@@H]21	0.0
FC(F)(F)O[C@H]1CCC[C@@H]2CCC[C@@H]21	0.6
FC(F)(F)O[C@H]1CCC[C@@H]2CCC[C@H]21	0.7
FC(F)(F)O[C@H]1CCC[C@H]2CCC[C@H]21	1.2

C4H11NOSi (±0.17 kcal/mol)

isomer	relative enthalpy (kcal/mol)
COC[C@H]1C[N@]1[SiH3]	0.0
COC[C@H]1C[N@@]1[SiH3]	0.0

C5H7NO4 (±0.2 kcal/mol)

isomer	relative enthalpy (kcal/mol)
NC(=O)[C@H]1C(=O)OC[C@H]1O	0.0
NC(=O)[C@H]1C(=O)OC[C@@H]1O	0.9